Computed conformers (gas phase, atoms numbered as in the SMILES, hydrogens last, machine-learned potential, ±0.004 eV)

CP(C)c1ccc(O[C@]23CCCC[C@@H]2C[C@@H](NO)CN3CN)cc1

| conformer | shape | ΔE (eV) |
| --- | --- | --- |
| 1 | C1-P2-C4-C5 -69°; C6-C7-O8-C9 77°; C7-O8-C9-C10 -166°; C15-C16-N17-O18 -162°; C16-N17-O18-H46 -129° | 0.000 |
| 2 | C1-P2-C4-C5 48°; C6-C7-O8-C9 140°; C7-O8-C9-C10 -52°; C15-C16-N17-O18 -54°; C16-N17-O18-H46 -121° | 0.028 |
| 3 | C1-P2-C4-C5 -127°; C6-C7-O8-C9 146°; C7-O8-C9-C10 -53°; C15-C16-N17-O18 -54°; C16-N17-O18-H46 -122° | 0.048 |
| 4 | C1-P2-C4-C5 3°; C6-C7-O8-C9 -22°; C7-O8-C9-C10 -57°; C15-C16-N17-O18 73°; C16-N17-O18-H46 -127° | 0.053 |
| 5 | C1-P2-C4-C5 -130°; C6-C7-O8-C9 8°; C7-O8-C9-C10 -74°; C15-C16-N17-O18 72°; C16-N17-O18-H46 -128° | 0.065 |

C[C@H]1CCCN1

| conformer | shape | ΔE (eV) |
| --- | --- | --- |
| 1 | differs in other angles | 0.000 |
| 2 | differs in other angles | 0.014 |
| 3 | differs in other angles | 0.065 |

C=C(C)[C@H]1N[C@H]1OC

| conformer | shape | ΔE (eV) |
| --- | --- | --- |
| 1 | C1-C2-C4-N5 18°; N5-C6-O7-C8 -73° | 0.000 |
| 2 | C1-C2-C4-N5 162°; N5-C6-O7-C8 155° | 0.029 |
| 3 | C1-C2-C4-N5 -5°; N5-C6-O7-C8 153° | 0.047 |
| 4 | C1-C2-C4-N5 -118°; N5-C6-O7-C8 -75° | 0.065 |
| 5 | C1-C2-C4-N5 -112°; N5-C6-O7-C8 -81° | 0.132 |